# Computed bonds broken and formed (gas phase, 298.15 K, bond dissociation enthalpies in kJ/mol, ±2 kJ/mol)

O=C(CCO)NCS + OO -> O=C(CCO)NO + OCS
Broken: N-C in O=C(CCO)NCS 383, O-O in OO 210
Formed: N-O in O=C(CCO)NO 296, C-O in OCS 373
ΔH = 593 - 669 = -76 kJ/mol

O=C(CCc1ccccc1)NCC(F)(F)F + Cl -> Clc1ccccc1 + CCC(=O)NCC(F)(F)F
Broken: C-C in O=C(CCc1ccccc1)NCC(F)(F)F 435, Cl-H in Cl 431
Formed: C-Cl in Clc1ccccc1 405, C-H in CCC(=O)NCC(F)(F)F 425
ΔH = 866 - 830 = 36 kJ/mol

O=C(CCc1ccccc1)NCCO + [H][H] -> CC(=O)NCCO + Cc1ccccc1
Broken: C-C in O=C(CCc1ccccc1)NCCO 323, H-H in [H][H] 435
Formed: C-H in CC(=O)NCCO 413, C-H in Cc1ccccc1 375
ΔH = 758 - 788 = -30 kJ/mol

O=C(CCl)NCC1CC1 + F -> O=C(F)CCl + NCC1CC1
Broken: C-N in O=C(CCl)NCC1CC1 415, F-H in F 570
Formed: C-F in O=C(F)CCl 493, N-H in NCC1CC1 417
ΔH = 985 - 910 = 75 kJ/mol